Bonds broken and formed, computed (gas phase, 298.15 K, bond dissociation enthalpies in kJ/mol, from a machine-learned potential, ±2 kJ/mol)

CCc1cnncc1C + methane (C) -> ethane (CC) + CCc1ccnnc1
Broken: C-C in CCc1cnncc1C 429.8, C-H in methane (C) 438.0
Formed: C-C in ethane (CC) 376.5, C-H in CCc1ccnnc1 465.2
ΔH = 867.8 - 841.7 = 26.1 kJ/mol